Calculated positions (Å), a relaxed molecule. Atoms in the order of the SMILES, hydrogens last

OB(O)[C@H]1C[C@@H]1[C@H]1CO1:

18
OB(O)[C@H]1C[C@@H]1[C@H]1CO1
O -1.741 2.615 1.033
B -1.261 1.341 1.164
O -2.033 0.441 1.838
C 0.094 0.859 0.587
C 0.807 -0.305 1.249
C 0.140 -0.517 -0.063
C 0.977 -0.679 -1.273
C 0.833 -1.824 -2.168
O 0.312 -0.542 -2.533
H -1.163 3.186 0.528
H -2.859 0.830 2.133
H 0.748 1.586 0.119
H 1.888 -0.275 1.261
H 0.344 -0.732 2.124
H -0.788 -1.074 -0.065
H 1.942 -0.181 -1.236
H 1.676 -2.159 -2.758
H 0.084 -2.572 -1.942

Bonds of each atom but hydrogen, with their lengths:
O1: B2 1.368, H10 0.957
B2: O1 1.368, O3 1.364, C4 1.550
O3: B2 1.364, H11 0.959
C4: B2 1.550, C5 1.517, C6 1.522, H12 1.084
C5: C4 1.517, C6 1.487, H13 1.081, H14 1.078
C6: C4 1.522, C5 1.487, C7 1.480, H15 1.082
C7: C6 1.480, C8 1.460, O9 1.431, H16 1.087
C8: C7 1.460, O9 1.431, H17 1.082, H18 1.082
O9: C7 1.431, C8 1.431

Angles: O1–B2–O3 118°, O1–B2–C4 124°, O3–B2–C4 118°, B2–C4–C5 119°, B2–C4–C6 118°, C5–C4–C6 59°, C4–C5–C6 61°, C4–C6–C5 61°, C4–C6–C7 118°, C5–C6–C7 119°, C6–C7–C8 122°, C6–C7–O9 117°, C8–C7–O9 59°, C7–C8–O9 59°, C7–O9–C8 61°